Conformers of C=C[C@H]1[C@@H](O)C[C@@]2(OC)COO[C@H]12, calculated (isolated molecules, atoms numbered as in the SMILES, hydrogens last, machine-learned potential, ±0.1 kcal/mol)

conformer	shape	ΔE (kcal/mol)
1	C1-C2-C3-C4 109°; C3-C4-O5-H19 -66°; C6-C7-O8-C9 -171°	0.00
2	C1-C2-C3-C4 -115°; C3-C4-O5-H19 -49°; C6-C7-O8-C9 -171°	0.52
3	C1-C2-C3-C4 110°; C3-C4-O5-H19 -63°; C6-C7-O8-C9 81°	1.06
4	C1-C2-C3-C4 -116°; C3-C4-O5-H19 -46°; C6-C7-O8-C9 81°	1.51
5	C1-C2-C3-C4 123°; C3-C4-O5-H19 -173°; C6-C7-O8-C9 -171°	1.93